# Isomers, computed (isolated molecules, 298.15 K)

## C10H8N2O (±1 kJ/mol)

isomer	relative enthalpy (kJ/mol)
N#C/C=N/C(=O)Cc1ccccc1	0.0
N#C/C=N\C(=O)Cc1ccccc1	1.7

## C6H10O3 (±0.8 kJ/mol)

isomer	relative enthalpy (kJ/mol)
C=C[C@H](CO)O/C=C\O	0.0
C=C[C@H](CO)O/C=C/O	14.7

## C18H30N4 (±4 kJ/mol)

isomer	relative enthalpy (kJ/mol)
c1n[nH]cc1C[C@H]1CCN(CCC[C@H]2CC[C@@H]3NCC[C@H]23)C1	0.0
C[C@H]1CC[C@H](N(C)c2ccccc2)[C@H]2NC[C@@H](NN)CC[C@@H]21	32.5

## C18H30N2S2 (±1.3 kJ/mol)

isomer	relative enthalpy (kJ/mol)
CC(C)(C)c1cnc(CS[C@H]2CCC[C@@H]3CCCC[C@@H]3N2)s1	0.0
CC(C)(C)c1cnc(CS[C@H]2CCC[C@H]3CCCC[C@H]3N2)s1	7.2
CC(C)(C)c1cnc(CS[C@H]2CCC[C@@H]3CCCC[C@H]3N2)s1	10.5
CC(C)(C)c1cnc(CS[C@H]2CCC[C@H]3CCCC[C@@H]3N2)s1	11.6

## C10H17NOS (±1 kJ/mol)

isomer	relative enthalpy (kJ/mol)
C1C[C@H]2SC[C@H]3COC[C@H]3[C@@H]2CN1	0.0
C1C[C@H]2SC[C@H]3COC[C@@H]3[C@H]2CN1	1.8
C1C[C@H]2SC[C@@H]3COC[C@H]3[C@H]2CN1	11.3
C1C[C@H]2SC[C@H]3COC[C@H]3[C@H]2CN1	16.8

## C8H14O2 (±1.9 kJ/mol)

isomer	relative enthalpy (kJ/mol)
CC[C@H]1C[C@@H](CC)C(=O)O1	0.0
CC(C)(C)[C@H]1COC(=O)C1	10.0
CC(C)[C@H]1C[C@@H]1CC(=O)O	58.5
C=COC(=O)CC(C)(C)C	69.5
C=CCC[C@H](C)C(=O)OC	87.5
C1CO[C@H]2CCOC[C@@H]2C1	97.7
C1C[C@@H]2COCC[C@H]2CO1	106.8
C=C(CC)CO/C=C\OC	272.6

## C7H13NO2 (±1.9 kJ/mol)

isomer	relative enthalpy (kJ/mol)
CC(C)CO/C=C/C(N)=O	0.0
N[C@H](O)C(=O)CC1CCC1	63.8
CC(C)(C)C/C(C=O)=N\O	136.3
C=CC/N=C(\COC)OC	180.3
C=CO[C@H](/C=C/CN)OC	189.9

## C9H15NSSi (±2 kJ/mol)

isomer	relative enthalpy (kJ/mol)
C[Si](C)(C)[C@H]1CCc2scnc21	0.0
C[Si](C)(C)CSc1cccnc1	6.4
CSc1cccnc1[Si](C)(C)C	14.5
C[Si](C)(C)/C=N/Cc1cccs1	83.6
C=C[C@H](C#N)S/C=C/[Si](C)(C)C	139.1